Reaction energies, calculated (isolated molecules, 298.15 K, from a machine-learned potential, ±2 kJ/mol)

| reaction | type | ΔH (kJ/mol) | ΔG (kJ/mol) |
| --- | --- | --- | --- |
| Nc1ncns1 + chlorine (ClCl) -> Nc1nc(Cl)ns1 + hydrogen chloride (Cl) | chlorination of the aromatic ring | -116 | -114 |
| Nc1ncns1 + nitric acid (O[N+](=O)[O-]) -> Nc1nc([N+](=O)[O-])ns1 + water (O) | nitration of the aromatic ring with nitric acid | -93 | -88 |
| C1CC2CNC2CN1 + chlorine (ClCl) -> ClC1CNCC2NCC12 + hydrogen chloride (Cl) | chlorination of a saturated carbon | -134 | -132 |
| C1CC2CNC2CN1 + chlorine (ClCl) -> ClC12CCNCC1NC2 + hydrogen chloride (Cl) | chlorination of a saturated carbon | -144 | -142 |
| COC(C)(O)CC#N + chlorine (ClCl) -> CC(O)(CC#N)OCCl + hydrogen chloride (Cl) | chlorination of a saturated carbon | -129 | -126 |
| COC(C)(O)CC#N + chlorine (ClCl) -> COC(O)(CCl)CC#N + hydrogen chloride (Cl) | chlorination of a saturated carbon | -110 | -107 |
| COC(C)(O)CC#N + water (O) -> COC(C)(O)CC(N)=O | addition of water to the C≡N bond | -86 | -37 |
| COC(C)(O)CC#N + methane (C) -> CCC#N + COC(C)O | exchange of groups with methane | 25 | 14 |
| C=CCC=C=CC + chlorine (ClCl) -> C=CCC=C=CCCl + hydrogen chloride (Cl) | chlorination of a saturated carbon | -115 | -113 |
| C=CCC=C=CC + 1,3-butadiene (C=CC=C) -> CC=C=CCC1CC=CCC1 | Diels-Alder reaction with 1,3-butadiene | -168 | -105 |
| C=CCC=C=CC + hydrogen chloride (Cl) -> C=CCC=CC(C)Cl | addition of hydrogen chloride to the C=C bond | -111 | -65 |
| C=CCC=C=CC + chlorine (ClCl) -> C=CC(Cl)C=C=CC + hydrogen chloride (Cl) | chlorination of a saturated carbon | -124 | -121 |
| O=[N+]([O-])c1cnoc1 + nitric acid (O[N+](=O)[O-]) -> O=[N+]([O-])c1conc1[N+](=O)[O-] + water (O) | nitration of the aromatic ring with nitric acid | -55 | -51 |
| O=[N+]([O-])c1cnoc1 + nitric acid (O[N+](=O)[O-]) -> O=[N+]([O-])c1cnoc1[N+](=O)[O-] + water (O) | nitration of the aromatic ring with nitric acid | -48 | -43 |
| O=[N+]([O-])c1cnoc1 + chlorine (ClCl) -> O=[N+]([O-])c1conc1Cl + hydrogen chloride (Cl) | chlorination of the aromatic ring | -94 | -92 |
| O=[N+]([O-])c1cnoc1 + 3 hydrogen ([H][H]) -> Nc1cnoc1 + 2 water (O) | reduction of the nitro group with hydrogen | -463 | -450 |
| 2-methylthiophene (Cc1cccs1) + chlorine (ClCl) -> Cc1cc(Cl)cs1 + hydrogen chloride (Cl) | chlorination of the aromatic ring | -117 | -115 |
| 2-methylthiophene (Cc1cccs1) + nitric acid (O[N+](=O)[O-]) -> Cc1cc([N+](=O)[O-])cs1 + water (O) | nitration of the aromatic ring with nitric acid | -124 | -119 |
| 2-methylthiophene (Cc1cccs1) + chlorine (ClCl) -> 2-chloromethylthiophene (ClCc1cccs1) + hydrogen chloride (Cl) | chlorination of a saturated carbon | -111 | -108 |
| 2-methylthiophene (Cc1cccs1) + nitric acid (O[N+](=O)[O-]) -> Cc1ccc([N+](=O)[O-])s1 + water (O) | nitration of the aromatic ring with nitric acid | -114 | -109 |
| SCC=CCl + hydrogen chloride (Cl) -> SCCC(Cl)Cl | addition of hydrogen chloride to the C=C bond | -55 | -9 |
| SCC=CCl + hydrogen bromide (Br) -> SCCC(Cl)Br | addition of hydrogen bromide to the C=C bond | -61 | -15 |
| SCC=CCl + water (O) -> OC(CS)CCl | addition of water to the C=C bond | -53 | -4 |
| SCC=CCl + methane (C) -> CC=CCl + methanethiol (CS) | exchange of groups with methane | 12 | 3 |
| [N-]=[N+]=CC(=O)CCF + hydroxylamine (NO) -> [N-]=[N+]=CC(CCF)=NO + water (O) | oxime formation | -33 | -27 |
| [N-]=[N+]=CC(=O)CCF + methane (C) -> CCC(=O)C=[N+]=[N-] + fluoromethane (CF) | exchange of groups with methane | 21 | 15 |
| [N-]=[N+]=CC(=O)CCF + hydrogen ([H][H]) -> [N-]=[N+]=CC(O)CCF | hydrogenation of the C=O bond | -26 | 10 |
| [N-]=[N+]=CC(=O)CCF + chlorine (ClCl) -> [N-]=[N+]=CC(=O)CC(F)Cl + hydrogen chloride (Cl) | chlorination of a saturated carbon | -123 | -119 |
| C=CC1C(=O)NC1CC + water (O) -> CCC1NC(=O)C1C(C)O | addition of water to the C=C bond | -63 | -12 |
| C=CC1C(=O)NC1CC + 1,3-butadiene (C=CC=C) -> CCC1NC(=O)C1C1CC=CCC1 | Diels-Alder reaction with 1,3-butadiene | -171 | -109 |
| C=CC1C(=O)NC1CC + hydrogen chloride (Cl) -> CCC1NC(=O)C1C(C)Cl | addition of hydrogen chloride to the C=C bond | -80 | -34 |
| C=CC1C(=O)NC1CC + chlorine (ClCl) -> C=CC1(Cl)C(=O)NC1CC + hydrogen chloride (Cl) | chlorination of a saturated carbon | -118 | -113 |
| CSC=[O+][O-] + chlorine (ClCl) -> [O-][O+]=CSCCl + hydrogen chloride (Cl) | chlorination of a saturated carbon | -104 | -101 |
| CSC=[O+][O-] + hydrogen peroxide (OO) -> CS(=O)C=[O+][O-] + water (O) | oxidation of the sulfur atom with hydrogen peroxide | -182 | -175 |
| C=C(C)PCN + water (O) -> CC(CO)PCN | addition of water to the C=C bond | -39 | 13 |
| C=C(C)PCN + hydrogen chloride (Cl) -> CC(CCl)PCN | addition of hydrogen chloride to the C=C bond | -53 | -9 |
| C=C(C)PCN + hydrogen bromide (Br) -> CC(CBr)PCN | addition of hydrogen bromide to the C=C bond | -62 | -17 |
| C=C(C)PCN + methane (C) -> C=CPCN + ethane (CC) | exchange of groups with methane | 24 | 21 |